Reaction enthalpies from bond strengths (calculated, isolated molecules, 298.15 K, bond dissociation enthalpies in kJ/mol, from a machine-learned potential, ±2 kJ/mol)

CC#CCOC(=O)OCCC + methane, C → butane, CCCC + CC#CCOC(=O)O: ΔH -18.7 kJ/mol
  broken: C-O in CC#CCOC(=O)OCCC 378.1, C-H in methane, C 438.0
  formed: C-C in butane, CCCC 373.9, O-H in CC#CCOC(=O)O 460.9